# Computed conformers of CC(C)(C)[C@H]1CC[C@H](F)CC1 (gas phase, atoms numbered as in the SMILES, hydrogens last, machine-learned potential, ±0.4 kJ/mol)

conformer: shape | energy above the lowest (kJ/mol)
- 1: C1-C2-C5-C6 -63°; C2 on C5 equatorial; F9 on C8 equatorial | 0.0
- 2: C1-C2-C5-C6 167° | 19.9